Computed isomers (isolated molecules, 298.15 K):

C10H16N2S2Si (±0.2 kcal/mol)

isomer                                       relative enthalpy (kcal/mol)
C[Si](C)(C)[C@@H]1CC[C@@H]2Sc3snnc3[C@H]21   9.6
C[Si](C)(C)[C@@H]1CC[C@H]2Sc3snnc3[C@H]12    11.2
C[Si](C)(C)[C@@H]1CC[C@@H]2Sc3snnc3[C@@H]21  0.0
C[Si](C)(C)[C@@H]1CC[C@H]2Sc3snnc3[C@@H]12   0.1

C15H30N2O2SSi (±0.3 kcal/mol)

isomer                                                 relative enthalpy (kcal/mol)
CC[C@@H]1[C@H](/C=C/CN)SCC[C@@H]1C(=O)N[Si](C)(C)COC   0.4
CC[C@@H]1[C@@H](C(=O)N[Si](C)(C)COC)CCS[C@@H]1/C=C/CN  0.3
CC[C@@H]1[C@H](/C=C\CN)SCC[C@@H]1C(=O)N[Si](C)(C)COC   1.7
CC[C@@H]1[C@@H](/C=C\CN)SCC[C@H]1C(=O)N[Si](C)(C)COC   0.0

C6H12O2 (±0.4 kcal/mol)

isomer                  relative enthalpy (kcal/mol)
COCC(=O)C(C)C           32.2
CO[C@@H]1CCC[C@@H]1O    30.6
OC[C@@H](O)C1CCC1       40.7
CC[C@@H](C)CC(=O)O      0.0
C[C@@H]1CCC[C@@H](O)O1  15.0

C8H8BrClFN5O2S2 (±0.3 kcal/mol)

isomer                                                   relative enthalpy (kcal/mol)
CS[C@@H]1[C@H](F)O[C@@](Br)(C#N)N1[C@](O)(Cl)Nc1csnn1    1.0
CS[C@@H]1[C@H](F)O[C@@](Br)(C#N)N1[C@@](O)(Cl)Nc1csnn1   0.9
CS[C@@H]1[C@@H](F)O[C@](Br)(C#N)N1[C@](O)(Cl)Nc1csnn1    0.0
CS[C@@H]1[C@@H](F)O[C@@](Br)(C#N)N1[C@@](O)(Cl)Nc1csnn1  0.1

C9H17NO (±0.2 kcal/mol)

isomer                   relative enthalpy (kcal/mol)
C=C(C)/C(CC(C)(C)C)=N/O  0.0
C=C(C)/C(CC(C)(C)C)=N\O  3.2

C4H7NOS (±0.17 kcal/mol)

isomer         relative enthalpy (kcal/mol)
CC(=O)N/C=C/S  3.7
CC(=O)N/C=C\S  0.0